Bond lengths and angles, calculated (isolated molecules, atoms numbered as in the SMILES, hydrogens last)

CC(=O)[C@]12CCC[C@H](Cl)[C@@]1(C(=O)N[C@H]1CS[C@@H](Cl)C1)O2

| bond | length (Å) |
| --- | --- |
| C1-C2 | 1.498 |
| C2=O3 | 1.210 |
| C2-C4 | 1.520 |
| C4-C5 | 1.515 |
| C5-C6 | 1.530 |
| C6-C7 | 1.522 |
| C7-C8 | 1.519 |
| C8-Cl9 | 1.809 |
| C8-C10 | 1.515 |
| C10-C11 | 1.522 |
| C11=O12 | 1.220 |
| C11-N13 | 1.346 |
| N13-C14 | 1.448 |
| C14-C15 | 1.520 |
| C15-S16 | 1.824 |
| S16-C17 | 1.809 |
| C17-Cl18 | 1.808 |
| C17-C19 | 1.525 |
| C10-O20 | 1.434 |
| C10-C4 | 1.477 |
| C19-C14 | 1.527 |
| O20-C4 | 1.428 |

| angle | value (degrees) |
| --- | --- |
| C1-C2-O3 | 124.2 |
| C1-C2-C4 | 117.1 |
| O3-C2-C4 | 118.4 |
| C2-C4-C5 | 113.4 |
| C2-C4-C10 | 119.8 |
| C2-C4-O20 | 116.0 |
| C5-C4-C10 | 122.1 |
| C5-C4-O20 | 114.9 |
| C10-C4-O20 | 59.1 |
| C4-C5-C6 | 114.8 |
| C5-C6-C7 | 112.9 |
| C6-C7-C8 | 111.1 |
| C7-C8-Cl9 | 108.8 |
| C7-C8-C10 | 111.8 |

O=C(CN[C@H]1S[C@H](O)N[C@@H]1OC(F)(F)F)c1cccnn1

| bond | length (Å) |
| --- | --- |
| O1=C2 | 1.212 |
| C2-C3 | 1.520 |
| C3-N4 | 1.448 |
| N4-C5 | 1.459 |
| C5-S6 | 1.798 |
| S6-C7 | 1.857 |
| C7-O8 | 1.389 |
| C7-N9 | 1.446 |
| N9-C10 | 1.428 |
| C10-O11 | 1.444 |
| O11-C12 | 1.337 |
| C12-F13 | 1.336 |
| C12-F14 | 1.344 |
| C12-F15 | 1.318 |
| C2-C16 | 1.498 |
| C16:C17 | 1.396 |
| C17:C18 | 1.375 |
| C18:C19 | 1.395 |
| C19:N20 | 1.331 |
| N20:N21 | 1.331 |
| C10-C5 | 1.532 |
| N21:C16 | 1.331 |

| angle | value (degrees) |
| --- | --- |
| O1-C2-C3 | 121.9 |
| O1-C2-C16 | 120.2 |
| C3-C2-C16 | 117.9 |
| C2-C3-N4 | 113.6 |
| C3-N4-C5 | 112.7 |
| N4-C5-S6 | 111.7 |
| N4-C5-C10 | 107.9 |
| S6-C5-C10 | 104.0 |
| C5-S6-C7 | 93.3 |
| S6-C7-O8 | 110.4 |
| S6-C7-N9 | 107.0 |
| O8-C7-N9 | 113.9 |
| C7-N9-C10 | 111.6 |
| N9-C10-O11 | 107.6 |

O=C(CN[C@H]1S[C@@H](O)N[C@H]1OC(F)(F)F)c1cccnn1

| bond | length (Å) |
| --- | --- |
| O1=C2 | 1.212 |
| C2-C3 | 1.518 |
| C3-N4 | 1.448 |
| N4-C5 | 1.424 |
| C5-S6 | 1.864 |
| S6-C7 | 1.826 |
| C7-O8 | 1.399 |
| C7-N9 | 1.451 |
| N9-C10 | 1.409 |
| C10-O11 | 1.476 |
| O11-C12 | 1.336 |
| C12-F13 | 1.336 |
| C12-F14 | 1.321 |
| C12-F15 | 1.344 |
| C2-C16 | 1.498 |
| C16:C17 | 1.396 |
| C17:C18 | 1.374 |
| C18:C19 | 1.395 |
| C19:N20 | 1.331 |
| N20:N21 | 1.331 |
| C10-C5 | 1.516 |
| N21:C16 | 1.331 |

| angle | value (degrees) |
| --- | --- |
| O1-C2-C3 | 121.7 |
| O1-C2-C16 | 120.2 |
| C3-C2-C16 | 118.1 |
| C2-C3-N4 | 113.3 |
| C3-N4-C5 | 114.4 |
| N4-C5-S6 | 117.4 |
| N4-C5-C10 | 113.0 |
| S6-C5-C10 | 102.9 |
| C5-S6-C7 | 92.9 |
| S6-C7-O8 | 112.5 |
| S6-C7-N9 | 104.7 |
| O8-C7-N9 | 114.5 |
| C7-N9-C10 | 112.6 |
| N9-C10-O11 | 113.2 |

O=C(CN[C@H]1S[C@@H](O)N[C@@H]1OC(F)(F)F)c1cccnn1

| bond | length (Å) |
| --- | --- |
| O1=C2 | 1.212 |
| C2-C3 | 1.526 |
| C3-N4 | 1.448 |
| N4-C5 | 1.433 |
| C5-S6 | 1.847 |
| S6-C7 | 1.843 |
| C7-O8 | 1.388 |
| C7-N9 | 1.450 |
| N9-C10 | 1.410 |
| C10-O11 | 1.461 |
| O11-C12 | 1.335 |
| C12-F13 | 1.342 |
| C12-F14 | 1.320 |
| C12-F15 | 1.341 |
| C2-C16 | 1.504 |
| C16:C17 | 1.397 |
| C17:C18 | 1.373 |
| C18:C19 | 1.396 |
| C19:N20 | 1.329 |
| N20:N21 | 1.334 |
| C10-C5 | 1.523 |
| N21:C16 | 1.329 |

| angle | value (degrees) |
| --- | --- |
| O1-C2-C3 | 121.0 |
| O1-C2-C16 | 119.1 |
| C3-C2-C16 | 119.8 |
| C2-C3-N4 | 118.6 |
| C3-N4-C5 | 115.7 |
| N4-C5-S6 | 117.5 |
| N4-C5-C10 | 108.6 |
| S6-C5-C10 | 102.1 |
| C5-S6-C7 | 92.5 |
| S6-C7-O8 | 115.3 |
| S6-C7-N9 | 104.7 |
| O8-C7-N9 | 111.0 |
| C7-N9-C10 | 114.2 |
| N9-C10-O11 | 110.7 |

CC[C@H]1CCC[C@@H](F)O1

| bond | length (Å) |
| --- | --- |
| C1-C2 | 1.521 |
| C2-C3 | 1.524 |
| C3-C4 | 1.523 |
| C4-C5 | 1.524 |
| C5-C6 | 1.521 |
| C6-C7 | 1.512 |
| C7-F8 | 1.401 |
| C7-O9 | 1.376 |
| O9-C3 | 1.442 |

| angle | value (degrees) |
| --- | --- |
| C1-C2-C3 | 112.5 |
| C2-C3-C4 | 113.5 |
| C2-C3-O9 | 112.1 |
| C4-C3-O9 | 111.1 |
| C3-C4-C5 | 111.4 |
| C4-C5-C6 | 108.6 |
| C5-C6-C7 | 110.8 |
| C6-C7-F8 | 107.7 |
| C6-C7-O9 | 114.6 |
| F8-C7-O9 | 110.0 |
| C7-O9-C3 | 117.6 |